Computed conformers (gas phase, atoms numbered as in the SMILES, hydrogens last, from a machine-learned potential, ±0.1 kcal/mol)

CO[C@H]1C[C@H]2N[C@]2(NC(=O)O)S[C@H]1N

| conformer | shape | relative energy (kcal/mol) |
| --- | --- | --- |
| 1 | C1-O2-C3-C4 77°; N6-C7-N8-C9 -25°; C7-N8-C9-O10 3°; N8-C9-O11-H24 180°; S12-C13-N14-H26 62°; hydrogen bond N6-H···O10 1.98 Å; hydrogen bond N8-H···O2 2.06 Å | 0.00 |
| 2 | C1-O2-C3-C4 80°; N6-C7-N8-C9 -73°; C7-N8-C9-O10 -162°; N8-C9-O11-H24 179°; S12-C13-N14-H26 61°; hydrogen bond N8-H···O2 1.98 Å | 1.47 |
| 3 | C1-O2-C3-C4 156°; N6-C7-N8-C9 -71°; C7-N8-C9-O10 -160°; N8-C9-O11-H24 179°; S12-C13-N14-H26 178°; O2 on C3 equatorial; N6 on C5 equatorial; N6 on C7 equatorial; N8 on C7 axial; N14 on C13 axial; hydrogen bond N8-H···N14 1.98 Å | 2.63 |

CO[C@H]1C[C@H]2N[C@@]2(NC(=O)O)S[C@H]1N

| conformer | shape | relative energy (kcal/mol) |
| --- | --- | --- |
| 1 | C1-O2-C3-C4 83°; N6-C7-N8-C9 -144°; C7-N8-C9-O10 -174°; N8-C9-O11-H24 -180°; S12-C13-N14-H26 60°; hydrogen bond N6-H···O2 2.22 Å | 0.00 |
| 2 | C1-O2-C3-C4 71°; N6-C7-N8-C9 -136°; C7-N8-C9-O10 -180°; N8-C9-O11-H24 -179°; S12-C13-N14-H26 179°; hydrogen bond N6-H···N14 2.18 Å | 0.42 |
| 3 | C1-O2-C3-C4 170°; N6-C7-N8-C9 -134°; C7-N8-C9-O10 17°; N8-C9-O11-H24 -178°; S12-C13-N14-H26 51°; hydrogen bond N14-H···N6 2.26 Å | 1.00 |
| 4 | C1-O2-C3-C4 170°; N6-C7-N8-C9 -141°; C7-N8-C9-O10 1°; N8-C9-O11-H24 -180°; S12-C13-N14-H26 175°; hydrogen bond N6-H···O2 2.24 Å | 2.08 |
| 5 | C1-O2-C3-C4 157°; N6-C7-N8-C9 68°; C7-N8-C9-O10 1°; N8-C9-O11-H24 -180°; S12-C13-N14-H26 177°; hydrogen bond N6-H···N14 2.19 Å | 2.55 |

CO[C@H]1C[C@H]2N[C@@]2(NC(=O)O)S[C@@H]1N

| conformer | shape | relative energy (kcal/mol) |
| --- | --- | --- |
| 1 | C1-O2-C3-C4 175°; N6-C7-N8-C9 -140°; C7-N8-C9-O10 4°; N8-C9-O11-H24 -179°; S12-C13-N14-H26 72°; hydrogen bond N6-H···O2 2.25 Å; hydrogen bond N14-H···O10 2.28 Å | 0.00 |
| 2 | C1-O2-C3-C4 83°; N6-C7-N8-C9 -140°; C7-N8-C9-O10 6°; N8-C9-O11-H24 -179°; S12-C13-N14-H26 72°; hydrogen bond N14-H···O10 2.26 Å | 1.50 |
| 3 | C1-O2-C3-C4 164°; N6-C7-N8-C9 -141°; C7-N8-C9-O10 3°; N8-C9-O11-H24 -179°; S12-C13-N14-H26 -63°; hydrogen bond N14-H···O10 2.07 Å | 2.66 |
| 4 | C1-O2-C3-C4 174°; N6-C7-N8-C9 -142°; C7-N8-C9-O10 -176°; N8-C9-O11-H24 180°; S12-C13-N14-H26 -47°; hydrogen bond N6-H···O2 2.19 Å | 2.90 |
| 5 | C1-O2-C3-C4 174°; N6-C7-N8-C9 -20°; C7-N8-C9-O10 -163°; N8-C9-O11-H24 -1°; S12-C13-N14-H26 64°; hydrogen bond N6-H···O2 2.13 Å; hydrogen bond O11-H···N6 1.72 Å | 4.36 |

CC(=O)/C=C(/O)CCl

| conformer | shape | relative energy (kcal/mol) |
| --- | --- | --- |
| 1 | C1-C2-C4-C5 179°; C4-C5-O6-H13 180°; C4-C5-C7-Cl8 180° | 0.00 |
| 2 | C1-C2-C4-C5 176°; C4-C5-O6-H13 3°; C4-C5-C7-Cl8 -105° | 2.58 |
| 3 | C1-C2-C4-C5 1°; C4-C5-O6-H13 162°; C4-C5-C7-Cl8 -135° | 5.76 |

NCc1ccc(CCl)cc1

| conformer | shape | relative energy (kcal/mol) |
| --- | --- | --- |
| 1 | H11-N1-C2-C3 -176°; N1-C2-C3-C4 40°; C5-C6-C7-Cl8 -84° | 0.00 |
| 2 | H11-N1-C2-C3 66°; N1-C2-C3-C4 -141°; C5-C6-C7-Cl8 -86° | 0.05 |
| 3 | H11-N1-C2-C3 58°; N1-C2-C3-C4 -89°; C5-C6-C7-Cl8 91° | 0.11 |
| 4 | H11-N1-C2-C3 58°; N1-C2-C3-C4 -89°; C5-C6-C7-Cl8 -90° | 0.17 |

CN[C@H]1CCc2onnc21

| conformer | shape | relative energy (kcal/mol) |
| --- | --- | --- |
| 1 | C1-N2-C3-C4 83° | 0.00 |
| 2 | C1-N2-C3-C4 179° | 0.04 |
| 3 | C1-N2-C3-C4 76° | 0.58 |
| 4 | C1-N2-C3-C4 -77° | 0.63 |
| 5 | C1-N2-C3-C4 -54° | 1.22 |